Calculated enthalpies of isomers (isolated molecules, 298.15 K)

C7H8BrF3O (±0.2 kcal/mol):

isomer                            relative enthalpy (kcal/mol)
O=C1CC[C@@H](C(F)(F)F)C[C@@H]1Br  0.0
O=C1CC[C@@H](C(F)(F)F)C[C@H]1Br   2.1

C15H19NO5 (±0.3 kcal/mol):

isomer                                            relative enthalpy (kcal/mol)
CCOc1ccc2c(c1)C[C@@](C(N)=O)(C(=O)O)[C@H](OC)C2   0.0
CCOc1ccc2c(c1)C[C@@](C(N)=O)(C(=O)O)[C@@H](OC)C2  0.9

C8H10S3 (±0.5 kcal/mol):

isomer          relative enthalpy (kcal/mol)
SCSSCc1ccccc1   0.0
C=CCSSCc1cccs1  18.1

C12H12N2O2S2 (±0.8 kcal/mol):

isomer                                    relative enthalpy (kcal/mol)
O=C(Nc1cnc(S)o1)[C@@H]1CCCc2ccsc21        0.0
NCCSc1sncc1OC(=O)c1ccccc1                 6.6
CS(=O)(=O)c1ccccc1SCc1ccncn1              12.8
CCc1nc(C=O)cc(Sc2coc(SC)c2)n1             24.0
CS[C@@H](c1ccns1)c1cc([N+](=O)[O-])ccc1C  64.3